## Heats of reaction, computed (isolated molecules, 298.15 K, from a machine-learned potential, ±2 kJ/mol)

reaction	type	reaction enthalpy (kJ/mol)	Gibbs energy of reaction (kJ/mol)	log10 K
C=CN(C)CC1CO1 + water (O) = CN(CCO)CC1CO1	addition of water to the C=C bond	-20.8	26.6	-4.7
C=CN(C)CC1CO1 + chlorine (ClCl) = C=CN(C)CC1(Cl)CO1 + hydrogen chloride (Cl)	chlorination of a saturated carbon	-136.1	-132.1	23.1
C=CN(C)CCC + 1,3-butadiene (C=CC=C) = CCCN(C)C1CC=CCC1	Diels-Alder reaction with 1,3-butadiene	-136.1	-73.2	12.8
C=CN(C)CCC + water (O) = CCCN(C)C(C)O	addition of water to the C=C bond	-43.5	4.9	-0.9
C=CN(C)CCC(C)=O + water (O) = C=CN(C)CCC(C)(O)O	hydration of the carbonyl group	-33.1	20.7	-3.6
C=CN(C)CCC(C)=O + hydrogen cyanide (C#N) = C=CN(C)CCC(C)(O)C#N	addition of hydrogen cyanide to the carbonyl group	-55.3	-2.3	0.4
C=CN(C)CCCl + bromine (BrBr) = CN(CCCl)C(Br)CBr	addition of bromine to the C=C bond	-118.7	-71.6	12.5
C=CN(C)CCCl + water (O) = CC(O)N(C)CCCl	addition of water to the C=C bond	-43.9	3.6	-0.6